## Geometry and vibrations, calculated (isolated molecules, Å, at the energy minimum)

### C#C[C@@H]1CCC(=O)[C@@H](C(=O)O)C1, C9H10O3

22
C9H10O3
H -1.500 0.773 -1.269
O 1.728 -2.762 -1.247
C 0.730 -0.180 1.045
C 0.334 -1.067 -0.148
H -0.707 -1.370 0.015
H -0.301 1.564 -2.307
H -3.693 0.158 1.817
O 0.917 -0.595 -2.443
C -0.442 1.034 -1.368
H 0.654 -0.779 1.949
H 1.774 0.125 0.936
C 1.156 -2.359 -0.116
H 0.233 1.689 1.961
H 1.006 2.206 -0.279
C 0.335 -0.252 -1.427
C -1.534 0.731 1.425
O 1.257 -2.981 0.906
H -0.652 2.773 -0.112
H 1.557 -2.087 -1.937
C -0.030 1.881 -0.162
C -0.140 1.077 1.138
C -2.683 0.422 1.623

Frequencies (harmonic, cm-1): 34, 74, 92, 140, 188, 237, 284, 301, 337, 388, 409, 438, 546, 580, 611, 638, 659, 660, 702, 740, 783, 832, 861, 871, 915, 958, 973, 1018, 1062, 1103, 1110, 1147, 1160, 1218, 1245, 1276, 1289, 1324, 1326, 1352, 1374, 1387, 1395, 1472, 1475, 1493, 1507, 1743, 1830, 2170, 3022, 3040, 3047, 3048, 3063, 3108, 3129, 3135, 3448, 3458
Zero-point energy: 461.9 kJ/mol
Entropy at 298.15 K (vibrations below 60 cm^-1 counted as 60): 429.6 J/(mol K)
Rotational constants (GHz): 1.432, 0.754, 0.580

### O=C(NC1CCCCC1)NC1CCCC1, C12H22N2O

37
C12H22N2O
C 0.439 3.456 -0.988
C -0.866 -4.840 0.049
C -0.209 -2.002 -0.383
H 1.216 -2.765 -1.797
N 0.577 -0.803 -0.133
C 0.542 5.115 0.831
H -1.632 -1.655 1.185
C 0.334 4.964 -0.699
C 0.698 -3.109 -0.901
H 1.265 5.890 1.079
H -2.299 -4.054 1.466
H 1.464 -3.322 -0.146
C 0.977 3.733 1.320
H -0.398 5.389 1.309
H -2.537 -3.509 -0.184
C 0.244 2.790 0.376
H -0.280 3.101 -1.723
H 0.572 -5.168 -1.534
H 0.746 3.547 2.368
H -0.155 -5.120 0.833
H 1.706 1.300 0.383
H -0.804 -4.183 -1.994
H -0.818 2.774 0.620
H 1.439 3.205 -1.351
N 0.711 1.423 0.474
C -0.096 -4.380 -1.184
H 2.055 3.603 1.184
H -1.451 -5.732 -0.182
O -1.224 0.577 -0.393
H 1.077 5.525 -1.261
H -0.930 -1.736 -1.158
C -1.773 -3.730 0.567
H -0.641 5.350 -0.990
H -0.257 -2.657 1.657
C -0.977 -2.461 0.854
C -0.069 0.411 -0.044
H 1.357 -0.927 0.493

Frequencies (harmonic, cm-1): 10, 28, 35, 57, 71, 85, 117, 196, 223, 235, 248, 339, 342, 351, 425, 438, 451, 470, 487, 513, 546, 622, 658, 751, 774, 780, 799, 821, 833, 861, 897, 908, 913, 915, 941, 971, 979, 984, 999, 1045, 1052, 1065, 1073, 1094, 1124, 1129, 1136, 1175, 1184, 1208, 1214, 1225, 1232, 1250, 1273, 1284, 1292, 1296, 1302, 1317, 1333, 1338, 1344, 1350, 1356, 1373, 1386, 1387, 1390, 1394, 1412, 1485, 1490, 1491, 1493, 1498, 1501, 1502, 1508, 1514, 1527, 1553, 1755, 3000, 3005, 3017, 3017, 3025, 3027, 3031, 3056, 3069, 3069, 3076, 3078, 3081, 3084, 3084, 3092, 3097, 3108, 3114, 3124, 3594, 3600
Zero-point energy: 884.5 kJ/mol
Entropy at 298.15 K (vibrations below 60 cm^-1 counted as 60): 520.4 J/(mol K)
Rotational constants (GHz): 2.104, 0.205, 0.202

### COc1ccc(C[C@@H](C#N)C2CC2)cc1, C13H15NO

30
C13H15NO
H 5.768 -1.578 0.287
H 0.340 -1.423 -2.044
N -4.558 0.567 -1.545
C 0.317 -0.755 1.264
H -2.234 2.276 2.148
C -3.434 0.571 -1.270
H -0.646 1.738 0.312
C -2.650 2.026 1.184
O 3.873 -1.225 0.840
C -1.661 -0.824 -0.309
H 2.067 -0.699 2.517
C -2.018 0.560 -0.891
H -2.238 -0.968 0.605
H -1.878 3.886 0.230
H 4.569 -2.523 -0.622
C 2.078 -1.351 -0.800
H -1.442 0.709 -1.809
C 0.707 -1.253 -1.039
C -2.441 2.986 0.042
C -0.192 -0.956 -0.022
H -0.364 -0.525 2.074
H -1.975 -1.592 -1.017
H 4.791 -0.790 -0.970
C 4.792 -1.548 -0.185
H -3.252 3.087 -0.664
C -1.700 1.684 0.074
H 2.742 -1.590 -1.616
C 1.673 -0.848 1.522
H -3.595 1.503 1.213
C 2.562 -1.147 0.489

Frequencies (harmonic, cm-1): 30, 40, 52, 86, 95, 136, 161, 183, 221, 248, 266, 342, 350, 368, 414, 424, 470, 511, 557, 569, 602, 647, 723, 750, 770, 796, 826, 838, 844, 854, 903, 935, 955, 966, 978, 1027, 1031, 1054, 1064, 1083, 1089, 1127, 1143, 1153, 1183, 1193, 1198, 1206, 1214, 1239, 1243, 1289, 1298, 1332, 1335, 1360, 1378, 1407, 1455, 1474, 1480, 1491, 1507, 1518, 1520, 1556, 1629, 1665, 2289, 3022, 3041, 3052, 3090, 3102, 3143, 3149, 3160, 3166, 3175, 3180, 3206, 3220, 3231, 3244
Zero-point energy: 659.9 kJ/mol
Entropy at 298.15 K (vibrations below 60 cm^-1 counted as 60): 501.4 J/(mol K)
Rotational constants (GHz): 1.494, 0.270, 0.251

### C[C@@H]1CC[C@@H](/C=N/O)[C@H](NC(=O)N[C@H]2CC[C@@H](C=O)[C@@H]2C)OC1, C16H27N3O4

50
C16H27N3O4
H 1.451 1.511 -3.075
N 0.674 0.788 -1.264
N 1.445 1.497 0.812
O 1.210 2.974 -0.893
O -2.251 2.868 3.125
H -2.721 1.816 -1.178
H 3.081 -3.583 3.455
H 1.572 -1.578 3.701
H -0.174 -2.721 1.509
H -0.583 1.579 -5.192
H -1.570 2.930 -4.650
C 2.003 -3.624 3.289
C -1.147 1.369 1.952
H 0.966 -0.128 -0.956
H 1.688 2.304 1.358
H 2.508 -2.594 1.014
C 1.453 -2.269 2.860
H -0.565 -0.616 3.695
H -0.825 2.606 -2.319
H -0.800 -0.262 0.685
C -0.664 2.364 -4.439
H -1.355 -1.309 -2.347
C 1.066 0.301 1.525
H 1.534 -3.958 4.214
H 3.232 -1.343 2.032
C -0.772 -1.005 2.696
H 0.962 -1.134 -2.965
H -0.504 -3.056 3.198
C 2.283 -1.762 1.682
C -1.821 0.728 -2.875
H -1.848 -1.179 2.658
O -2.650 -0.147 -0.775
C -1.177 -0.636 -3.185
H -1.612 -1.099 -4.068
C 1.112 1.828 -0.485
N -1.666 1.591 3.093
C 0.562 0.997 -2.702
H -2.642 0.966 -3.559
H 1.506 0.405 2.520
H -1.200 2.132 1.178
O 1.612 -0.822 0.857
H 0.569 -0.264 -4.434
H 1.809 -4.374 2.521
H 0.188 3.034 -4.554
C -0.038 -2.335 2.524
C -2.438 0.795 -1.500
C -0.450 0.073 1.663
C 0.324 -0.351 -3.377
C -0.709 1.788 -3.031
H -2.625 2.902 4.007

Frequencies (harmonic, cm-1): 20, 22, 29, 45, 60, 65, 82, 88, 100, 110, 124, 158, 183, 197, 206, 217, 243, 253, 261, 261, 290, 294, 304, 307, 347, 372, 385, 388, 395, 410, 433, 442, 495, 501, 514, 557, 603, 644, 656, 668, 720, 731, 770, 784, 794, 798, 845, 860, 888, 902, 914, 929, 944, 949, 954, 966, 973, 990, 1002, 1010, 1018, 1038, 1058, 1066, 1076, 1085, 1093, 1121, 1129, 1143, 1154, 1157, 1171, 1179, 1195, 1210, 1224, 1232, 1238, 1259, 1287, 1292, 1304, 1305, 1312, 1325, 1333, 1336, 1342, 1346, 1353, 1364, 1378, 1380, 1397, 1404, 1408, 1412, 1414, 1420, 1422, 1427, 1441, 1476, 1488, 1494, 1495, 1505, 1507, 1507, 1509, 1510, 1517, 1566, 1699, 1754, 1771, 2912, 3004, 3015, 3024, 3026, 3029, 3034, 3037, 3041, 3053, 3062, 3072, 3072, 3076, 3080, 3086, 3094, 3099, 3100, 3109, 3112, 3116, 3117, 3122, 3562, 3649, 3847
Zero-point energy: 1136.7 kJ/mol
Entropy at 298.15 K (vibrations below 60 cm^-1 counted as 60): 678.7 J/(mol K)
Rotational constants (GHz): 0.345, 0.182, 0.158

### O=C[C@@H]1SCO[C@@H](Sc2ccncc2)[C@@H]1CN1CCCC1, C15H20N2O2S2

41
C15H20N2O2S2
H 3.168 -2.154 -0.344
H 0.105 1.670 1.359
O -3.355 -1.109 -0.837
N 4.372 0.903 -1.093
H -0.952 2.083 3.461
O -0.613 -0.159 -3.260
C -0.316 1.200 3.468
C -0.523 -0.917 0.458
S 0.957 -1.946 -2.144
H -1.884 -1.678 2.737
C 3.426 1.260 -1.968
H 5.031 -0.593 0.153
C 0.095 0.821 2.044
H -4.010 0.673 -0.166
H 3.532 2.246 -2.403
H -1.924 0.852 -4.417
H -2.668 -0.313 -3.287
C -0.616 -0.053 -0.805
N -0.898 -0.174 1.647
S -2.134 1.796 -2.260
C 3.220 -1.191 -0.833
C 2.244 -0.805 -1.748
C -1.101 -0.032 3.977
H 1.104 0.376 2.036
H -2.139 0.231 4.169
H -1.336 -1.663 -2.049
H 0.552 1.424 4.083
C 4.259 -0.311 -0.552
H -0.120 -1.663 2.931
H -1.805 1.528 0.048
H -1.202 -1.765 0.359
C -1.015 -1.028 2.824
H -0.686 -0.442 4.895
H 0.220 0.649 -0.835
C -1.878 0.431 -3.417
H 1.636 0.788 -3.067
C 2.360 0.452 -2.340
C -0.529 -0.923 -2.064
H 0.497 -1.316 0.551
C -1.891 0.800 -0.758
C -3.182 0.054 -0.553

Frequencies (harmonic, cm-1): 18, 28, 44, 53, 62, 75, 95, 108, 114, 150, 158, 171, 205, 213, 248, 278, 315, 317, 356, 363, 382, 387, 406, 407, 435, 495, 538, 573, 627, 647, 673, 702, 719, 726, 748, 770, 780, 826, 846, 868, 873, 891, 903, 920, 938, 965, 979, 983, 986, 1004, 1005, 1007, 1017, 1061, 1068, 1087, 1090, 1092, 1103, 1126, 1135, 1146, 1178, 1187, 1198, 1224, 1234, 1240, 1241, 1249, 1266, 1278, 1281, 1300, 1328, 1329, 1331, 1339, 1349, 1352, 1361, 1370, 1392, 1398, 1416, 1421, 1436, 1481, 1493, 1495, 1512, 1512, 1515, 1532, 1590, 1620, 1760, 2927, 2933, 2956, 2965, 3030, 3038, 3060, 3068, 3074, 3081, 3083, 3093, 3096, 3112, 3132, 3140, 3173, 3175, 3198, 3218
Zero-point energy: 885.7 kJ/mol
Entropy at 298.15 K (vibrations below 60 cm^-1 counted as 60): 613.3 J/(mol K)
Rotational constants (GHz): 0.294, 0.242, 0.168

### NC[C@@H]1Cc2[nH]ccc21, C7H10N2

19
C7H10N2
C 0.597 0.409 0.386
H -2.415 -1.165 1.245
N -1.036 -2.024 -0.048
C 2.403 0.935 -0.802
C -1.332 -1.179 1.104
H -1.861 0.238 -1.141
N 1.285 1.310 -1.529
C -0.845 0.239 0.871
H -1.105 0.858 1.732
H 2.704 0.007 1.151
H 3.388 1.095 -1.204
C -1.285 0.905 -0.503
C 2.022 0.372 0.403
H -0.038 -2.025 -0.220
H -1.310 -2.979 0.133
H 1.309 1.720 -2.443
H -1.791 1.863 -0.392
C 0.199 0.965 -0.780
H -0.888 -1.542 2.039

Frequencies (harmonic, cm-1): 53, 123, 175, 231, 283, 300, 448, 470, 556, 617, 662, 697, 707, 740, 818, 846, 859, 912, 960, 980, 1036, 1056, 1064, 1125, 1129, 1138, 1158, 1219, 1224, 1259, 1300, 1331, 1370, 1425, 1440, 1469, 1474, 1514, 1518, 1612, 1650, 2977, 3054, 3059, 3064, 3124, 3245, 3267, 3501, 3593, 3689
Zero-point energy: 427.8 kJ/mol
Entropy at 298.15 K (vibrations below 60 cm^-1 counted as 60): 372.1 J/(mol K)
Rotational constants (GHz): 3.336, 1.273, 1.140